## Proton affinities, calculated (isolated molecules, 298.15 K, ±0.6 kcal/mol)

### C=Cc1cccc(S(=O)(=O)NCF)c1

| ion formed | atom | proton affinity (kcal/mol) |
| --- | --- | --- |
| C=Cc1cccc(S(=O)(=[OH+])NCF)c1 | O | 193.9 |

### C=Cc1cccc(S(=O)(=O)NCN(C)C)c1

| ion formed | atom | proton affinity (kcal/mol) |
| --- | --- | --- |
| C=Cc1cccc(S(=O)(=O)NC[NH+](C)C)c1 | N | 232.4 |

### C=Cc1cccc(S(=O)(=O)NCNC(C)=O)c1

| ion formed | atom | proton affinity (kcal/mol) |
| --- | --- | --- |
| C=Cc1cccc(S(=O)(=O)NCNC(C)=[OH+])c1 | O | 215.9 |

### C=Cc1cccc(S(=O)(=O)NCOC(C)=O)c1

| ion formed | atom | proton affinity (kcal/mol) |
| --- | --- | --- |
| C=Cc1cccc(S(=O)(=O)NCOC(C)=[OH+])c1 | O | 206.7 |

### C=Cc1cccc(S(=O)(=O)NCOC)c1

| ion formed | atom | proton affinity (kcal/mol) |
| --- | --- | --- |
| C=Cc1cccc(S(=O)(=O)NC[OH+]C)c1 | O | 204.0 |
| C=Cc1cccc(S(=O)(=[OH+])NCOC)c1 | O | 203.9 |

### C=Cc1cccc(S(=O)(=O)NCS)c1

| ion formed | atom | proton affinity (kcal/mol) |
| --- | --- | --- |
| C=Cc1cccc(S(=O)(=[OH+])NCS)c1 | O | 196.7 |
| C=Cc1cccc(S(=O)(=O)NC[SH2+])c1 | S | 195.0 |

### C=Cc1cccc(S(=O)(=O)NCSC)c1

| ion formed | atom | proton affinity (kcal/mol) |
| --- | --- | --- |
| C=Cc1cccc(S(=O)(=[OH+])NCSC)c1 | O | 202.1 |
| C=Cc1cccc(S(=O)(=O)NC[SH+]C)c1 | S | 201.8 |

### C=Cc1cccc(S(=O)(=O)NC[N+](=O)[O-])c1

| ion formed | atom | proton affinity (kcal/mol) |
| --- | --- | --- |
| C=Cc1cccc(S(=O)(=[OH+])NC[N+](=O)[O-])c1 | O | 194.2 |